**Isomers (computed, gas phase, 298.15 K)**

C12H13NO2 (±0.03 eV):

| isomer | ΔH relative to the lowest isomer listed (eV) |
| --- | --- |
| C=Cc1cccc(C(=O)CNC(C)=O)c1 | 0.000 |
| C=CCC(=O)c1cccc(NC(C)=O)c1 | 0.130 |
| O=C[C@@H](NC(=O)c1ccccc1)C1CC1 | 0.692 |

C6H11N2O3P (±0.02 eV):

| isomer | ΔH relative to the lowest isomer listed (eV) |
| --- | --- |
| CP(C)CC(=O)O/N=C/C(N)=O | 0.000 |
| CP(C)/C=N/OC(=O)CC(N)=O | 0.058 |

C15H20N4O (±0.013 eV):

| isomer | ΔH relative to the lowest isomer listed (eV) |
| --- | --- |
| O=C(Nc1cnnc2c1NCC2)[C@@H]1CC[C@H]2CCC[C@H]21 | 0.000 |
| O=C(Nc1cnnc2c1NCC2)[C@@H]1CC[C@@H]2CCC[C@@H]21 | 0.033 |
| O=C(Nc1cnnc2c1NCC2)[C@@H]1CC[C@@H]2CCC[C@H]21 | 0.360 |
| O=C(Nc1cnnc2c1NCC2)[C@@H]1CC[C@H]2CCC[C@@H]21 | 0.367 |